Bonds broken and formed, calculated (isolated molecules, 298.15 K, bond dissociation enthalpies in kcal/mol, from a machine-learned potential, ±0.5 kcal/mol)

C=Cc1nc(OC(C)=O)cs1 + N → C=CN + CC(=O)Oc1cscn1
Broken: C-C in C=Cc1nc(OC(C)=O)cs1 117.9, N-H in N 107.2
Formed: C-N in C=CN 102.1, C-H in CC(=O)Oc1cscn1 112.4
ΔH = 225.1 - 214.5 = 10.6 kcal/mol